# Calculated bonds broken and formed (gas phase, 298.15 K, bond dissociation enthalpies in kJ/mol, ±2 kJ/mol)

COC(C)(C)CC#N + Br -> N#CCBr + COC(C)C; broken C-C in COC(C)(C)CC#N 333, Br-H in Br 365; formed C-Br in N#CCBr 243, C-H in COC(C)C 397; ΔH 698 - 640 = 58 kJ/mol

COC(C)(C)CC(=O)O + O -> CC(C)(O)CC(=O)O + CO; broken C-O in COC(C)(C)CC(=O)O 355, O-H in O 496; formed C-O in CC(C)(O)CC(=O)O 409, O-H in CO 438; ΔH 851 - 847 = 4 kJ/mol